# Bonds broken and formed, computed (gas phase, 298.15 K, bond dissociation enthalpies in kJ/mol, ±2 kJ/mol)

COc1ccc2c(F)c[nH]c2c1 + Cl (hydrogen chloride) → COc1ccc2c(Cl)c[nH]c2c1 + F (hydrogen fluoride)
Broken: C-F in COc1ccc2c(F)c[nH]c2c1 533.9, Cl-H in Cl (hydrogen chloride) 431.1
Formed: C-Cl in COc1ccc2c(Cl)c[nH]c2c1 427.3, F-H in F (hydrogen fluoride) 570.3
ΔH = 965.0 - 997.6 = -32.6 kJ/mol